## Calculated conformers of CC(=O)[C@@](N)(O)CCC#N (gas phase, atoms numbered as in the SMILES, hydrogens last, ±0.1 kcal/mol)

conformer: shape | relative energy (kcal/mol)
1: C1-C2-C4-N5 62°; C2-C4-N5-H14 -175°; C2-C4-O6-H16 -8°; C2-C4-C7-C8 -62°; C4-C7-C8-C9 180°; hydrogen bond O6-H···O3 1.95 Å | 0.00
2: C1-C2-C4-N5 54°; C2-C4-N5-H14 -177°; C2-C4-O6-H16 -4°; C2-C4-C7-C8 -61°; C4-C7-C8-C9 76°; hydrogen bond O6-H···O3 1.92 Å | 0.01
3: C1-C2-C4-N5 64°; C2-C4-N5-H14 -179°; C2-C4-O6-H16 -6°; C2-C4-C7-C8 -172°; C4-C7-C8-C9 176°; hydrogen bond O6-H···O3 1.94 Å | 0.95
4: C1-C2-C4-N5 24°; C2-C4-N5-H14 -178°; C2-C4-O6-H16 30°; C2-C4-C7-C8 61°; C4-C7-C8-C9 173°; hydrogen bond O6-H···O3 2.09 Å | 2.61